**Computed reaction thermochemistry (isolated molecules, 298.15 K, ±0.02 eV)**

| reaction | ΔH (eV) | ΔG (eV) |
| --- | --- | --- |
| CSCNC(=O)CCO -> CSCNC(=O)CC=O + hydrogen ([H][H]) | 0.861 | 0.464 |
| CSCNC(=O)CCO + water (O) -> CSCN + O=C(O)CCO | 0.264 | 0.191 |
| CSCNC(=O)CCO + methane (C) -> ethanol (CCO) + CSCNC(C)=O | 0.228 | 0.079 |
| CSCNC(=O)CCO -> C=CC(=O)NCSC + water (O) | 0.466 | -0.034 |
| CSCNC(=O)CCO + chlorine (ClCl) -> O=C(CCO)NCSCCl + hydrogen chloride (Cl) | -1.153 | -1.089 |
| CSCNC(=O)CCO + chlorine (ClCl) -> CSCNC(=O)C(Cl)CO + hydrogen chloride (Cl) | -1.247 | -1.203 |
| CSCNC(=O)CCO + methane (C) -> 1-propanol (CCCO) + CSCNC=O | 0.508 | 0.386 |
| CSCNC(=O)CCO + hydrogen peroxide (OO) -> CS(=O)CNC(=O)CCO + water (O) | -2.379 | -2.257 |
| CC1CCCC(Cl)C1 -> CC1CC=CCC1 + hydrogen chloride (Cl) | 0.718 | 0.242 |
| CC1CCCC(Cl)C1 + chlorine (ClCl) -> CC1(Cl)CCCC(Cl)C1 + hydrogen chloride (Cl) | -1.451 | -1.409 |
| CC1CCCC(Cl)C1 + chlorine (ClCl) -> CC1CCCC(Cl)C1Cl + hydrogen chloride (Cl) | -1.311 | -1.270 |
| CC1CCCC(Cl)C1 + water (O) -> CC1CCCC(O)C1 + hydrogen chloride (Cl) | 0.261 | 0.282 |
| CC1CCCC(Cl)C1 -> CC1C=CCCC1 + hydrogen chloride (Cl) | 0.741 | 0.264 |
| C#CC(C=C)C=O + hydrogen ([H][H]) -> C=CC(C=C)C=O | -1.756 | -1.377 |
| C#CC(C=C)C=O + hydrogen chloride (Cl) -> C#CC(C=O)CCCl | -0.706 | -0.236 |
| C#CC(C=C)C=O + hydrogen bromide (Br) -> C#CC(C=O)C(C)Br | -0.810 | -0.330 |
| C#CC(C=C)C=O + methane (C) -> propyne (C#CC) + C=CCC=O | 0.064 | 0.000 |
| C#CC(C=C)C=O + bromine (BrBr) -> C#CC(C=O)C(Br)CBr | -1.249 | -0.752 |
| C#CC(C=C)C=O + methanol (CO) -> C#CC(C=C)C(O)OC | -0.579 | -0.008 |
| C#CC(C=C)C=O + hydrogen ([H][H]) -> C#CC(C=C)CO | -0.839 | -0.444 |
| C#CC(C=C)C=O + hydrogen cyanide (C#N) -> C#CC(C=C)C(O)C#N | -0.625 | -0.133 |
| CC1NC(=O)C1Cl + chlorine (ClCl) -> O=C1NC(CCl)C1Cl + hydrogen chloride (Cl) | -1.185 | -1.162 |
| CC1NC(=O)C1Cl -> CC1=CC(=O)N1 + hydrogen chloride (Cl) | 0.989 | 0.531 |
| CC1NC(=O)C1Cl + water (O) -> CC1NC(=O)C1O + hydrogen chloride (Cl) | 0.155 | 0.173 |
| CC1NC(=O)C1Cl + chlorine (ClCl) -> CC1(Cl)NC(=O)C1Cl + hydrogen chloride (Cl) | -1.371 | -1.333 |